**Reaction energies (calculated, isolated molecules, 298.15 K, ±3 kJ/mol)**

reaction: type; reaction enthalpy (kJ/mol); ΔG (kJ/mol)
COP(OCN)OCCl + Cl ⇌ COP(OC)OCN + ClCl: reverse of the chlorination of a saturated carbon; 126.7; 121.3
COP(OC)OC(N)Cl + Cl ⇌ COP(OC)OCN + ClCl: reverse of the chlorination of a saturated carbon; 137.1; 133.2
COP(OC)OC(O)Cl + Cl ⇌ COP(OC)OCO + ClCl: reverse of the chlorination of a saturated carbon; 134.3; 132.8
COP(OCO)OCCl + Cl ⇌ COP(OC)OCO + ClCl: reverse of the chlorination of a saturated carbon; 127.2; 122.2
COP(OC)OCS(C)=O + O ⇌ COP(OC)OCSC + OO: reverse of the oxidation of the sulfur atom with hydrogen peroxide; 215.7; 206.9
COP(OCCl)OCSC + Cl ⇌ COP(OC)OCSC + ClCl: reverse of the chlorination of a saturated carbon; 124.2; 120.4
C#CCO + O=S(=O)(O)O ⇌ C#CCOS(=O)(=O)O + O: reverse of the hydrolysis of the sulfonate or sulfate; -12.0; -7.5
C#CC + COS(=O)(=O)O ⇌ C#CCOS(=O)(=O)O + C: reverse of the exchange of groups with methane; 3.7; 8.8
O=S(=O)(O)OCCC(Br)CBr ⇌ C=CCCOS(=O)(=O)O + BrBr: reverse of the addition of bromine to the C=C bond; 124.9; 75.1
O=S(=O)(O)OCCCCBr ⇌ C=CCCOS(=O)(=O)O + Br: reverse of the addition of hydrogen bromide to the C=C bond; 78.3; 28.5
C=CCO + O=S(=O)(O)O ⇌ C=CCOS(=O)(=O)O + O: reverse of the hydrolysis of the sulfonate or sulfate; -21.1; -14.4
O=S(=O)(O)OCCCCl ⇌ C=CCOS(=O)(=O)O + Cl: reverse of the addition of hydrogen chloride to the C=C bond; 68.9; 24.7
CC=CCOS(=O)(=O)O ⇌ CC#CCOS(=O)(=O)O + [H][H]: reverse of the hydrogenation of the C#C bond to C=C; 172.9; 132.4
CC#CC + COS(=O)(=O)O ⇌ CC#CCOS(=O)(=O)O + C: reverse of the exchange of groups with methane; -8.3; -0.8
CC(O)(O)COS(=O)(=O)O ⇌ CC(=O)COS(=O)(=O)O + O: reverse of the hydration of the carbonyl group; 30.7; -21.6
CC(COS(=O)(=O)O)=NO + O ⇌ CC(=O)COS(=O)(=O)O + NO: reverse of the oxime formation; 44.9; 37.7